**Conformers of CN(C)[C@]12CCCO[C@@H]1[C@](C=O)(C(=O)[C@@H]1CC[C@@H](N)CC1)C2, computed (isolated molecules, atoms numbered as in the SMILES, hydrogens last, ±0.4 kJ/mol)**

conformer	shape	ΔE (kJ/mol)
1	C1-N2-C4-C5 55°; C9-C10-C11-O12 2°; C9-C10-C13-O14 -149°; C10-C13-C15-C16 -167°; C17-C18-N19-H43 -178°; N2 on C4 axial; C22 on C4 equatorial; C10 on C9 equatorial; C13 on C15 equatorial; N19 on C18 equatorial	0.0
2	C1-N2-C4-C5 -72°; C9-C10-C11-O12 0°; C9-C10-C13-O14 -148°; C10-C13-C15-C16 -172°; C17-C18-N19-H43 -56°; N2 on C4 axial; C22 on C4 equatorial; C10 on C9 equatorial; C13 on C15 equatorial; N19 on C18 equatorial	1.6
3	C1-N2-C4-C5 55°; C9-C10-C11-O12 0°; C9-C10-C13-O14 -148°; C10-C13-C15-C16 -160°; C17-C18-N19-H43 -60°	15.9
4	C1-N2-C4-C5 152°; C9-C10-C11-O12 -4°; C9-C10-C13-O14 -144°; C10-C13-C15-C16 -160°; C17-C18-N19-H43 -56°; N2 on C4 axial; C22 on C4 equatorial; C10 on C9 equatorial; C13 on C15 equatorial; N19 on C18 equatorial	16.9
5	C1-N2-C4-C5 55°; C9-C10-C11-O12 3°; C9-C10-C13-O14 -148°; C10-C13-C15-C16 -169°; C17-C18-N19-H43 61°	17.2